Acidities (calculated, isolated molecules, 298.15 K, from a machine-learned potential, ±0.4 kcal/mol):

Oc1cc(F)[nH]n1

ion formed: atom; deprotonation enthalpy (kcal/mol)
Oc1cc(F)[n-]n1: N; 342.4
[O-]c1cc(F)[nH]n1: O; 350.1

C=C(C)CC(=O)Cl

C=C(C)[CH-]C(=O)Cl: C; 339.5